Calculated positions (Å) and forces (kJ/mol/Å, ±0.9), a distorted molecule. Atoms in the order of the SMILES, hydrogens last

**O/C=C/C=N\CO**

Energy above the relaxed shape: 1130.4 kJ/mol

{"atoms": ["O", "C", "C", "C", "N", "C", "O", "H", "H", "H", "H", "H", "H", "H"],
 "positions": [[-2.772, 0.006, 1.659], [-1.979, -0.605, 0.935], [-0.898, -0.149, 0.572], [-0.208, -0.573, -0.556], [1.206, -0.449, -0.933], [1.585, 0.567, -0.734], [2.878, 0.57, -1.429], [-2.388, 0.935, 2.101], [-2.381, -1.473, 0.496], [-0.357, 0.97, 0.79], [-0.462, -1.616, -0.931], [1.129, 1.661, -0.821], [1.805, 0.483, 0.46], [2.995, 0.14, -1.957]],
 "forces": [[-361.3, 558.8, 624.9], [-333.2, -307.8, -58.0], [1000.4, 759.6, -316.0], [457.8, -616.6, -255.6], [-1802.6, -2168.5, -412.5], [1292.4, 2190.3, 540.4], [-446.3, 2678.3, 2981.5], [-113.3, -363.2, -196.1], [-40.3, -111.9, -31.4], [-221.8, -264.6, 59.4], [-32.4, 129.9, 40.9], [35.9, -201.9, -32.1], [73.6, 120.8, -95.0], [491.3, -2403.2, -2850.6]]}